**Computed bond strengths (isolated molecules, 298.15 K, some bonds left out, machine-learned potential, ±1.8 kJ/mol)**

COCC1CN1

| bond | radicals formed | bond dissociation enthalpy (kJ/mol) |
| --- | --- | --- |
| C-H | COCC1[CH]N1 + [H] | 439 |
| C-H | COC[C]1CN1 + [H] | 433 |
| C-H | [CH2]OCC1CN1 + [H] | 404 |
| N-H | COCC1C[N]1 + [H] | 396 |
| C-C | [CH2]OC + [CH]1CN1 | 389 |
| C-H | CO[CH]C1CN1 + [H] | 388 |
| C-O | [CH3] + [O]CC1CN1 | 348 |
| C-O | C[O] + [CH2]C1CN1 | 345 |

NC(=O)C1CCO1

| bond | radicals formed | bond dissociation enthalpy (kJ/mol) |
| --- | --- | --- |
| N-H | [NH]C(=O)C1CCO1 + [H] | 488 |
| C-N | [NH2] + O=[C]C1CCO1 | 429 |
| C-H | NC(=O)C1[CH]CO1 + [H] | 427 |
| C-H | NC(=O)C1C[CH]O1 + [H] | 403 |
| C-H | NC(=O)[C]1CCO1 + [H] | 371 |
| C-C | N[C]=O + [CH]1CCO1 | 361 |

C#CNCC(=O)O

| bond | radicals formed | bond dissociation enthalpy (kJ/mol) |
| --- | --- | --- |
| C-N | [C]#C + [NH]CC(=O)O | 488 |
| C-H | [C]#CNCC(=O)O + [H] | 486 |
| C-O | C#CNC[C]=O + [OH] | 459 |
| N-H | C#C[N]CC(=O)O + [H] | 361 |
| C-C | C#CN[CH2] + O=[C]O | 358 |
| C-H | C#CN[CH]C(=O)O + [H] | 339 |
| C-N | C#C[NH] + [CH2]C(=O)O | 269 |

C#CCCCCC(C)=O

| bond | radicals formed | bond dissociation enthalpy (kJ/mol) |
| --- | --- | --- |
| C-H | [C]#CCCCCC(C)=O + [H] | 557 |
| C-C | [C]#C + [CH2]CCCC(C)=O | 525 |
| C-H | C#CC[CH]CCC(C)=O + [H] | 419 |
| C-H | C#CCC[CH]CC(C)=O + [H] | 415 |
| C-H | C#CCCCCC([CH2])=O + [H] | 403 |
| C-H | C#CCCC[CH]C(C)=O + [H] | 385 |
| C-C | C#CC[CH2] + [CH2]CC(C)=O | 379 |
| C-H | C#C[CH]CCCC(C)=O + [H] | 371 |
| C-C | C#CCCCC[C]=O + [CH3] | 354 |
| C-C | C#CCC[CH2] + [CH2]C(C)=O | 353 |
| C-C | C#CCCC[CH2] + C[C]=O | 352 |
| C-C | C#C[CH2] + [CH2]CCC(C)=O | 330 |

CC(C)C(C)CO

| bond | radicals formed | bond dissociation enthalpy (kJ/mol) |
| --- | --- | --- |
| O-H | CC(C)C(C)C[O] + [H] | 436 |
| C-H | [CH2]C(C)C(C)CO + [H] | 424 |
| C-H | [CH2]C(CO)C(C)C + [H] | 421 |
| C-H | C[C](CO)C(C)C + [H] | 405 |
| C-H | C[C](C)C(C)CO + [H] | 402 |
| C-H | CC(C)C(C)[CH]O + [H] | 396 |
| C-O | [CH2]C(C)C(C)C + [OH] | 392 |
| C-C | CC(C)[CH]CO + [CH3] | 367 |
| C-C | [CH3] + C[CH]C(C)CO | 362 |
| C-C | C[CH]C + C[CH]CO | 355 |
| C-C | C[CH]C(C)C + [CH2]O | 351 |

CC(=O)CC1CN1

| bond | radicals formed | bond dissociation enthalpy (kJ/mol) |
| --- | --- | --- |
| C-H | CC(=O)CC1[CH]N1 + [H] | 437 |
| C-H | CC(=O)C[C]1CN1 + [H] | 430 |
| C-H | [CH2]C(=O)CC1CN1 + [H] | 402 |
| N-H | CC(=O)CC1C[N]1 + [H] | 398 |
| C-C | [CH2]C(C)=O + [CH]1CN1 | 380 |
| C-H | CC(=O)[CH]C1CN1 + [H] | 378 |
| C-C | [CH3] + O=[C]CC1CN1 | 354 |
| C-C | C[C]=O + [CH2]C1CN1 | 337 |

CC(=O)C(F)CC(C)C

| bond | radicals formed | bond dissociation enthalpy (kJ/mol) |
| --- | --- | --- |
| C-F | CC(=O)[CH]CC(C)C + [F] | 436 |
| C-H | [CH2]C(C)CC(F)C(C)=O + [H] | 425 |
| C-H | CC(=O)C(F)[CH]C(C)C + [H] | 418 |
| C-H | C[C](C)CC(F)C(C)=O + [H] | 404 |
| C-H | [CH2]C(=O)C(F)CC(C)C + [H] | 401 |
| C-C | [CH2]C(F)C(C)=O + C[CH]C | 371 |
| C-C | C[CH]CC(F)C(C)=O + [CH3] | 371 |
| C-H | CC(=O)[C](F)CC(C)C + [H] | 366 |
| C-C | [CH3] + CC(C)CC(F)[C]=O | 360 |
| C-C | CC(=O)[CH]F + [CH2]C(C)C | 348 |
| C-C | C[C]=O + CC(C)C[CH]F | 346 |

O=C(O)C(NF)B(O)O

| bond | radicals formed | bond dissociation enthalpy (kJ/mol) |
| --- | --- | --- |
| B-O | O=C(O)C([B]O)NF + [OH] | 649 |
| O-H | [O]B(O)C(NF)C(=O)O + [H] | 498 |
| O-H | [O]C(=O)C(NF)B(O)O + [H] | 467 |
| C-O | O=[C]C(NF)B(O)O + [OH] | 461 |
| C-B | O=C(O)[CH]NF + O[B]O | 387 |
| N-H | O=C(O)C([N]F)B(O)O + [H] | 374 |
| C-H | O=C(O)[C](NF)B(O)O + [H] | 343 |
| C-C | O=[C]O + OB(O)[CH]NF | 333 |
| C-N | O=C(O)[CH]B(O)O + [NH]F | 288 |
| F-N | [NH]C(B(O)O)C(=O)O + [F] | 274 |